# Conformers (calculated, isolated molecules, atoms numbered as in the SMILES, hydrogens last, machine-learned potential, ±0.004 eV)

## CN(CC#N)C(=O)CCO

conformer	shape	energy above the lowest (eV)
1	C1-N2-C3-C4 62°; C1-N2-C6-O7 -171°; N2-C6-C8-C9 177°; C6-C8-C9-O10 63°; C8-C9-O10-H20 -66°; hydrogen bond O10-H···O7 2.11 Å	0.000
2	C1-N2-C3-C4 -78°; C1-N2-C6-O7 -9°; N2-C6-C8-C9 -179°; C6-C8-C9-O10 -63°; C8-C9-O10-H20 66°; hydrogen bond O10-H···O7 2.11 Å	0.037
3	C1-N2-C3-C4 -63°; C1-N2-C6-O7 170°; N2-C6-C8-C9 -178°; C6-C8-C9-O10 180°; C8-C9-O10-H20 178°	0.118

## CN(CC#N)C(=O)CCl

conformer	shape	energy above the lowest (eV)
1	C1-N2-C3-C4 64°; C1-N2-C6-O7 -172°; N2-C6-C8-Cl9 70°	0.000
2	C1-N2-C3-C4 -64°; C1-N2-C6-O7 175°; N2-C6-C8-Cl9 72°	0.010
3	C1-N2-C3-C4 -79°; C1-N2-C6-O7 -6°; N2-C6-C8-Cl9 70°	0.030
4	C1-N2-C3-C4 -63°; C1-N2-C6-O7 168°; N2-C6-C8-Cl9 -177°	0.090

## CN(CC#N)C(=O)CN

conformer	shape	energy above the lowest (eV)
1	C1-N2-C3-C4 -63°; C1-N2-C6-O7 170°; N2-C6-C8-N9 -179°; C6-C8-N9-H17 -60°	0.000
2	C1-N2-C3-C4 -64°; C1-N2-C6-O7 166°; N2-C6-C8-N9 -168°; C6-C8-N9-H17 -21°; hydrogen bond N9-H···O7 2.13 Å	0.040
3	C1-N2-C3-C4 -74°; C1-N2-C6-O7 -11°; N2-C6-C8-N9 178°; C6-C8-N9-H17 -53°	0.053
4	C1-N2-C3-C4 -64°; C1-N2-C6-O7 173°; N2-C6-C8-N9 -67°; C6-C8-N9-H17 -179°	0.061
5	C1-N2-C3-C4 66°; C1-N2-C6-O7 -171°; N2-C6-C8-N9 -72°; C6-C8-N9-H17 -179°	0.073

## CN(CC#N)C(=O)CS

conformer	shape	energy above the lowest (eV)
1	C1-N2-C3-C4 -67°; C1-N2-C6-O7 167°; N2-C6-C8-S9 80°; C6-C8-S9-H17 57°	0.000
2	C1-N2-C3-C4 -62°; C1-N2-C6-O7 176°; N2-C6-C8-S9 -79°; C6-C8-S9-H17 -56°	0.001
3	C1-N2-C3-C4 84°; C1-N2-C6-O7 8°; N2-C6-C8-S9 -77°; C6-C8-S9-H17 -53°	0.029
4	C1-N2-C3-C4 -63°; C1-N2-C6-O7 168°; N2-C6-C8-S9 -173°; C6-C8-S9-H17 -10°	0.044

## CN(CC#N)C(=O)Cc1ccc(C#N)cc1

conformer	shape	energy above the lowest (eV)
1	C1-N2-C3-C4 69°; C1-N2-C6-O7 -166°; N2-C6-C8-C9 -75°; C6-C8-C9-C10 145°	0.000
2	C1-N2-C3-C4 61°; C1-N2-C6-O7 -175°; N2-C6-C8-C9 79°; C6-C8-C9-C10 -133°	0.016
3	C1-N2-C3-C4 -65°; C1-N2-C6-O7 -172°; N2-C6-C8-C9 -76°; C6-C8-C9-C10 -47°	0.021
4	C1-N2-C3-C4 83°; C1-N2-C6-O7 9°; N2-C6-C8-C9 -75°; C6-C8-C9-C10 139°	0.045

## CN(CC(=O)O)C(=O)CC(C)(C)C

conformer	shape	energy above the lowest (eV)
1	C1-N2-C3-C4 84°; N2-C3-C4-O5 -9°; C3-C4-O6-H19 180°; C1-N2-C7-O8 -165°; N2-C7-C9-C10 -104°	0.000
2	C1-N2-C3-C4 -93°; N2-C3-C4-O5 114°; C3-C4-O6-H19 2°; C1-N2-C7-O8 170°; N2-C7-C9-C10 -91°; hydrogen bond O6-H···O8 1.75 Å	0.002
3	C1-N2-C3-C4 95°; N2-C3-C4-O5 -115°; C3-C4-O6-H19 -1°; C1-N2-C7-O8 -171°; N2-C7-C9-C10 172°; hydrogen bond O6-H···O8 1.76 Å	0.014
4	C1-N2-C3-C4 -79°; N2-C3-C4-O5 7°; C3-C4-O6-H19 -180°; C1-N2-C7-O8 164°; N2-C7-C9-C10 -176°	0.017
5	C1-N2-C3-C4 -89°; N2-C3-C4-O5 115°; C3-C4-O6-H19 0°; C1-N2-C7-O8 167°; N2-C7-C9-C10 -98°; hydrogen bond O6-H···O8 1.76 Å	0.022